Calculated effects of one substituent (isolated molecules, 298.15 K, from a machine-learned potential, ±2 kJ/mol)

Bond dissociation enthalpy:

substituent: molecule; product; bond dissociation enthalpy (kJ/mol)
vinyl: C=CC1CCN(C2CC2)C(=O)C1; C=C[C]1CCN(C2CC2)C(=O)C1 + [H]; 348
formyl: O=CC1CCN(C2CC2)C(=O)C1; O=C[C]1CCN(C2CC2)C(=O)C1 + [H]; 363
ethynyl: C#CC1CCN(C2CC2)C(=O)C1; C#C[C]1CCN(C2CC2)C(=O)C1 + [H]; 364
phenyl: O=C1CC(c2ccccc2)CCN1C1CC1; O=C1C[C](c2ccccc2)CCN1C1CC1 + [H]; 367
acetyl: CC(=O)C1CCN(C2CC2)C(=O)C1; CC(=O)[C]1CCN(C2CC2)C(=O)C1 + [H]; 371
cyano: N#CC1CCN(C2CC2)C(=O)C1; N#C[C]1CCN(C2CC2)C(=O)C1 + [H]; 378
carboxy: O=C(O)C1CCN(C2CC2)C(=O)C1; O=C(O)[C]1CCN(C2CC2)C(=O)C1 + [H]; 379
methoxycarbonyl: COC(=O)C1CCN(C2CC2)C(=O)C1; COC(=O)[C]1CCN(C2CC2)C(=O)C1 + [H]; 380
amino: NC1CCN(C2CC2)C(=O)C1; N[C]1CCN(C2CC2)C(=O)C1 + [H]; 382
dimethylamino: CN(C)C1CCN(C2CC2)C(=O)C1; CN(C)[C]1CCN(C2CC2)C(=O)C1 + [H]; 385
methylthio: CSC1CCN(C2CC2)C(=O)C1; CS[C]1CCN(C2CC2)C(=O)C1 + [H]; 386
carbamoyl: NC(=O)C1CCN(C2CC2)C(=O)C1; NC(=O)[C]1CCN(C2CC2)C(=O)C1 + [H]; 386
mercapto: O=C1CC(S)CCN1C1CC1; O=C1C[C](S)CCN1C1CC1 + [H]; 387
nitro: O=C1CC([N+](=O)[O-])CCN1C1CC1; O=C1C[C]([N+](=O)[O-])CCN1C1CC1 + [H]; 389
acetamido: CC(=O)NC1CCN(C2CC2)C(=O)C1; CC(=O)N[C]1CCN(C2CC2)C(=O)C1 + [H]; 397
hydroxy: O=C1CC(O)CCN1C1CC1; O=C1C[C](O)CCN1C1CC1 + [H]; 397
methoxy: COC1CCN(C2CC2)C(=O)C1; CO[C]1CCN(C2CC2)C(=O)C1 + [H]; 398
cyclopropyl: O=C1CC(C2CC2)CCN1C1CC1; O=C1C[C](C2CC2)CCN1C1CC1 + [H]; 403
chloro: O=C1CC(Cl)CCN1C1CC1; O=C1C[C](Cl)CCN1C1CC1 + [H]; 404
tert-butyl: CC(C)(C)C1CCN(C2CC2)C(=O)C1; CC(C)(C)[C]1CCN(C2CC2)C(=O)C1 + [H]; 404
isopropyl: CC(C)C1CCN(C2CC2)C(=O)C1; CC(C)[C]1CCN(C2CC2)C(=O)C1 + [H]; 406
benzyl: O=C1CC(Cc2ccccc2)CCN1C1CC1; O=C1C[C](Cc2ccccc2)CCN1C1CC1 + [H]; 406
trifluoromethyl: O=C1CC(C(F)(F)F)CCN1C1CC1; O=C1C[C](C(F)(F)F)CCN1C1CC1 + [H]; 407
methylsulfonyl: CS(=O)(=O)C1CCN(C2CC2)C(=O)C1; CS(=O)(=O)[C]1CCN(C2CC2)C(=O)C1 + [H]; 407
methyl: CC1CCN(C2CC2)C(=O)C1; C[C]1CCN(C2CC2)C(=O)C1 + [H]; 407
bromo: O=C1CC(Br)CCN1C1CC1; O=C1C[C](Br)CCN1C1CC1 + [H]; 408
aminomethyl: NCC1CCN(C2CC2)C(=O)C1; NC[C]1CCN(C2CC2)C(=O)C1 + [H]; 408
ethyl: CCC1CCN(C2CC2)C(=O)C1; CC[C]1CCN(C2CC2)C(=O)C1 + [H]; 408
hydroxymethyl: O=C1CC(CO)CCN1C1CC1; O=C1C[C](CO)CCN1C1CC1 + [H]; 410
H: O=C1CCCCN1C1CC1; O=C1C[CH]CCN1C1CC1 + [H]; 414
fluoro: O=C1CC(F)CCN1C1CC1; O=C1C[C](F)CCN1C1CC1 + [H]; 415
acetoxy: CC(=O)OC1CCN(C2CC2)C(=O)C1; CC(=O)O[C]1CCN(C2CC2)C(=O)C1 + [H]; 417

Deprotonation enthalpy:

substituent: molecule; product; deprotonation enthalpy (kJ/mol)
azidocarbonyl: CC(C)C(=O)N=[N+]=[N-]; C[C-](C)C(=O)N=[N+]=[N-]; 1497
nitro: CC(C)[N+](=O)[O-]; C[C-](C)[N+](=O)[O-]; 1497
peroxycarboxy: CC(C)C(=O)OO; C[C-](C)C(=O)OO; 1512
formyl: CC(C)C=O; C[C-](C)C=O; 1530
acetyl: CC(=O)C(C)C; CC(=O)[C-](C)C; 1549
carboxy: CC(C)C(=O)O; C[C-](C)C(=O)O; 1552
methylsulfonyl: CC(C)S(C)(=O)=O; C[C-](C)S(C)(=O)=O; 1555
methoxycarbonyl: COC(=O)C(C)C; COC(=O)[C-](C)C; 1565
carbamoyl: CC(C)C(N)=O; C[C-](C)C(N)=O; 1580
cyano: CC(C)C#N; C[C-](C)C#N; 1582

methylsulfonyl: C=CCC(C#N)S(C)(=O)=O; C=CC[C-](C#N)S(C)(=O)=O; 1412
phenyl: C=CCC(C#N)c1ccccc1; C=CC[C-](C#N)c1ccccc1; 1466
4-methoxyphenyl: C=CCC(C#N)c1ccc(OC)cc1; C=CC[C-](C#N)c1ccc(OC)cc1; 1480
dimethylphosphino: C=CCC(C#N)P(C)C; C=CC[C-](C#N)P(C)C; 1495
acetoxy: C=CCC(C#N)OC(C)=O; C=CC[C-](C#N)OC(C)=O; 1526
isopropyl: C=CCC(C#N)C(C)C; C=CC[C-](C#N)C(C)C; 1555
H: C=CCCC#N; C=CC[CH-]C#N; 1556